Heats of reaction (calculated, gas phase, 298.15 K, machine-learned potential, ±4 kJ/mol)

| reaction | reaction enthalpy (kJ/mol) | Gibbs energy of reaction (kJ/mol) |
| --- | --- | --- |
| CC(=O)OCC(C(=O)NCC(C)(C)C)C(C)(C)C + chlorine, ClCl -> CC(=O)OCC(Cl)(C(=O)NCC(C)(C)C)C(C)(C)C + hydrogen chloride, Cl | -120 | -115 |
| CC(=O)OCC(C(=O)NCC(C)(C)C)C(C)(C)C + water, O -> CC(=O)OCC(C(=O)O)C(C)(C)C + CC(C)(C)CN | 37 | 27 |
| CC(=O)OCC(C(=O)NCC(C)(C)C)C(C)C + chlorine, ClCl -> CC(=O)OCC(C(=O)NCC(C)(C)C)C(C)(C)Cl + hydrogen chloride, Cl | -128 | -124 |
| CC(=O)OCC(C(=O)NCC(C)(C)C)C(C)C + chlorine, ClCl -> CC(=O)OCC(C(=O)NC(Cl)C(C)(C)C)C(C)C + hydrogen chloride, Cl | -125 | -121 |
| CC(=O)OCC(C(=O)NCN)C1CC1 + water, O -> CC(=O)OCC(C(=O)O)C1CC1 + NCN | 30 | 22 |
| CC(=O)OCC(C(=O)NCN)N(C)C + water, O -> CC(=O)OCC(C(=O)O)N(C)C + NCN | 36 | 28 |
| CC(=O)OCC(C(=O)NCN)N(C)C + water, O -> acetic acid, CC(=O)O + CN(C)C(CO)C(=O)NCN | 11 | 2 |